Deprotonation enthalpies, calculated (gas phase, 298.15 K, ±2 kJ/mol):

**CS(=O)(=O)c1nc(O)co1**

| ion formed | atom | deprotonation enthalpy (kJ/mol) |
| --- | --- | --- |
| CS(=O)(=O)c1nc([O-])co1 | O | 1397 |
| [CH2-]S(=O)(=O)c1nc(O)co1 | C | 1482 |

**CC(C)(C)c1nn[nH]n1**

| ion formed | atom | deprotonation enthalpy (kJ/mol) |
| --- | --- | --- |
| CC(C)(C)c1nn[n-]n1 | N | 1389 |

**CC(C)(O)CS**

| ion formed | atom | deprotonation enthalpy (kJ/mol) |
| --- | --- | --- |
| CC(C)(O)C[S-] | S | 1441 |